## Calculated conformers (isolated molecules, atoms numbered as in the SMILES, hydrogens last, from a machine-learned potential, ±0.4 kJ/mol)

### O=C[C@H](/C=C/C1CCC1)[N+](=O)[O-]

{"conformer": "1", "shape": "O1-C2-C3-C4 -103°; C2-C3-C4-C5 117°; C4-C5-C6-C7 -130°; C2-C3-N10-O11 -122°", "energy_above_the_lowest_kj_per_mol": 0.0}
{"conformer": "2", "shape": "O1-C2-C3-C4 -42°; C2-C3-C4-C5 122°; C4-C5-C6-C7 -131°; C2-C3-N10-O11 56°", "energy_above_the_lowest_kj_per_mol": 2.4}
{"conformer": "3", "shape": "O1-C2-C3-C4 -93°; C2-C3-C4-C5 16°; C4-C5-C6-C7 -128°; C2-C3-N10-O11 -130°", "energy_above_the_lowest_kj_per_mol": 5.8}
{"conformer": "4", "shape": "O1-C2-C3-C4 -102°; C2-C3-C4-C5 117°; C4-C5-C6-C7 49°; C2-C3-N10-O11 59°", "energy_above_the_lowest_kj_per_mol": 8.2}

### CCC(=O)/C=C/[C@H](O)[SiH3]

{"conformer": "1", "shape": "C1-C2-C3-O4 1°; C2-C3-C5-C6 -178°; C5-C6-C7-O8 12°; C6-C7-O8-H18 58°", "energy_above_the_lowest_kj_per_mol": 0.0}
{"conformer": "2", "shape": "C1-C2-C3-O4 0°; C2-C3-C5-C6 178°; C5-C6-C7-O8 8°; C6-C7-O8-H18 -180°", "energy_above_the_lowest_kj_per_mol": 3.3}
{"conformer": "3", "shape": "C1-C2-C3-O4 -2°; C2-C3-C5-C6 176°; C5-C6-C7-O8 7°; C6-C7-O8-H18 -68°", "energy_above_the_lowest_kj_per_mol": 4.3}
{"conformer": "4", "shape": "C1-C2-C3-O4 1°; C2-C3-C5-C6 1°; C5-C6-C7-O8 -137°; C6-C7-O8-H18 60°", "energy_above_the_lowest_kj_per_mol": 4.8}
{"conformer": "5", "shape": "C1-C2-C3-O4 95°; C2-C3-C5-C6 -4°; C5-C6-C7-O8 12°; C6-C7-O8-H18 55°", "energy_above_the_lowest_kj_per_mol": 5.6}

### CCC(=O)/C=C\[C@H](O)[SiH3]

{"conformer": "1", "shape": "C1-C2-C3-O4 -2°; C2-C3-C5-C6 -178°; C5-C6-C7-O8 34°; C6-C7-O8-H18 -52°; hydrogen bond O8-H···O4 1.75 Å", "energy_above_the_lowest_kj_per_mol": 0.0}
{"conformer": "2", "shape": "C1-C2-C3-O4 -1°; C2-C3-C5-C6 -174°; C5-C6-C7-O8 32°; C6-C7-O8-H18 -52°; hydrogen bond O8-H···O4 1.75 Å", "energy_above_the_lowest_kj_per_mol": 0.0}
{"conformer": "3", "shape": "C1-C2-C3-O4 -1°; C2-C3-C5-C6 173°; C5-C6-C7-O8 -160°; C6-C7-O8-H18 74°", "energy_above_the_lowest_kj_per_mol": 4.0}
{"conformer": "4", "shape": "C1-C2-C3-O4 -1°; C2-C3-C5-C6 172°; C5-C6-C7-O8 -159°; C6-C7-O8-H18 180°", "energy_above_the_lowest_kj_per_mol": 4.8}

### COc1ccc(C2=C[C@H]([SiH3])C2)cc1

{"conformer": "1", "shape": "C1-O2-C3-C4 0°; C5-C6-C7-C8 178°", "energy_above_the_lowest_kj_per_mol": 0.0}
{"conformer": "2", "shape": "C1-O2-C3-C4 -179°; C5-C6-C7-C8 -177°", "energy_above_the_lowest_kj_per_mol": 0.7}
{"conformer": "3", "shape": "C1-O2-C3-C4 -90°; C5-C6-C7-C8 -178°", "energy_above_the_lowest_kj_per_mol": 13.5}

### O=C(CC(=O)C(F)(F)F)Oc1ccccc1

{"conformer": "1", "shape": "O1-C2-C3-C4 100°; C2-C3-C4-O5 -6°; C3-C4-C6-F7 -66°; O1-C2-O10-C11 -7°; C2-O10-C11-C12 113°", "energy_above_the_lowest_kj_per_mol": 0.0}
{"conformer": "2", "shape": "O1-C2-C3-C4 -151°; C2-C3-C4-O5 -109°; C3-C4-C6-F7 -163°; O1-C2-O10-C11 2°; C2-O10-C11-C12 -111°", "energy_above_the_lowest_kj_per_mol": 2.0}
{"conformer": "3", "shape": "O1-C2-C3-C4 -160°; C2-C3-C4-O5 -114°; C3-C4-C6-F7 -136°; O1-C2-O10-C11 3°; C2-O10-C11-C12 -124°", "energy_above_the_lowest_kj_per_mol": 2.5}
{"conformer": "4", "shape": "O1-C2-C3-C4 -164°; C2-C3-C4-O5 -115°; C3-C4-C6-F7 -131°; O1-C2-O10-C11 3°; C2-O10-C11-C12 104°", "energy_above_the_lowest_kj_per_mol": 2.6}
{"conformer": "5", "shape": "O1-C2-C3-C4 -12°; C2-C3-C4-O5 110°; C3-C4-C6-F7 133°; O1-C2-O10-C11 0°; C2-O10-C11-C12 -114°", "energy_above_the_lowest_kj_per_mol": 3.4}

### CC#C/C=C\N(C)CCF

{"conformer": "1", "shape": "C4-C5-N6-C7 163°; C5-N6-C8-C9 73°; N6-C8-C9-F10 70°", "energy_above_the_lowest_kj_per_mol": 0.0}
{"conformer": "2", "shape": "C4-C5-N6-C7 -163°; C5-N6-C8-C9 -73°; N6-C8-C9-F10 -70°", "energy_above_the_lowest_kj_per_mol": 0.1}
{"conformer": "3", "shape": "C4-C5-N6-C7 5°; C5-N6-C8-C9 -78°; N6-C8-C9-F10 -68°", "energy_above_the_lowest_kj_per_mol": 6.8}
{"conformer": "4", "shape": "C4-C5-N6-C7 5°; C5-N6-C8-C9 -80°; N6-C8-C9-F10 -179°", "energy_above_the_lowest_kj_per_mol": 9.0}
{"conformer": "5", "shape": "C4-C5-N6-C7 -6°; C5-N6-C8-C9 80°; N6-C8-C9-F10 179°", "energy_above_the_lowest_kj_per_mol": 9.1}